Reaction thermochemistry, computed (isolated molecules, 298.15 K, ±0.8 kcal/mol)

{"reaction": "CC(=O)OC(CC(C)C)c1ccncc1 + O = CC(=O)O + CC(C)CC(O)c1ccncc1", "reaction_enthalpy_kcal_per_mol": 3.5}
{"reaction": "CC(=O)OC(CC(C)C)c1ccncc1 + ClCl = CC(=O)OC(CC(C)C)c1ccnc(Cl)c1 + Cl", "reaction_enthalpy_kcal_per_mol": -31.0}
{"reaction": "CC(=O)OC(CC(C)C)c1ccncc1 + ClCl = CC(=O)OC(Cl)(CC(C)C)c1ccncc1 + Cl", "reaction_enthalpy_kcal_per_mol": -25.2}
{"reaction": "CC(=O)OC(CC(C)C)c1ccncc1 + O[N+](=O)[O-] = CC(=O)OC(CC(C)C)c1ccncc1[N+](=O)[O-] + O", "reaction_enthalpy_kcal_per_mol": -25.9}
{"reaction": "CC(=O)OC(CC(C)C)c1ccncc1 + O[N+](=O)[O-] = CC(=O)OC(CC(C)C)c1ccnc([N+](=O)[O-])c1 + O", "reaction_enthalpy_kcal_per_mol": -29.2}
{"reaction": "CC(=O)OC(CC(C)C)c1ccncc1 + ClCl = CC(=O)OC(CC(C)CCl)c1ccncc1 + Cl", "reaction_enthalpy_kcal_per_mol": -28.2}
{"reaction": "CC(=O)OC(CC(C)C)c1ccncc1 + C = CC(=O)OCc1ccncc1 + CCC(C)C", "reaction_enthalpy_kcal_per_mol": 7.4}
{"reaction": "CC(=O)OC(CC(C)C)c1ccncc1 + ClCl = CC(=O)OC(CC(C)C)c1ccncc1Cl + Cl", "reaction_enthalpy_kcal_per_mol": -27.4}
{"reaction": "C=CC(CC(C)=O)SC=CS(C)=O + O = CC(=O)CC(CCO)SC=CS(C)=O", "reaction_enthalpy_kcal_per_mol": -7.4}
{"reaction": "C=CC(CC(C)=O)SC=CS(C)=O + C=CC=C = CC(=O)CC(SC=CS(C)=O)C1CC=CCC1", "reaction_enthalpy_kcal_per_mol": -38.5}
{"reaction": "C=CC(CC(C)=O)SC=CS(C)=O + ClCl = C=CC(SC=CS(C)=O)C(Cl)C(C)=O + Cl", "reaction_enthalpy_kcal_per_mol": -25.9}
{"reaction": "C=CC(CC(C)=O)SC=CS(C)=O + CO = C=CC(CC(C)(O)OC)SC=CS(C)=O", "reaction_enthalpy_kcal_per_mol": -4.9}
{"reaction": "C=CC(CC(C)=O)SC=CS(C)=O + Cl = CC(=O)CC(SC=CS(C)=O)C(C)Cl", "reaction_enthalpy_kcal_per_mol": -14.8}
{"reaction": "C=CC(CC(C)=O)SC=CS(C)=O + Br = C=CC(CC(C)=O)SCC(Br)S(C)=O", "reaction_enthalpy_kcal_per_mol": -13.8}
{"reaction": "C=CC(CC(C)=O)SC=CS(C)=O + CN = C=CC(CC(C)=NC)SC=CS(C)=O + O", "reaction_enthalpy_kcal_per_mol": 1.1}
{"reaction": "C=CC(CC(C)=O)SC=CS(C)=O + NO = C=CC(CC(C)=NO)SC=CS(C)=O + O", "reaction_enthalpy_kcal_per_mol": -12.2}
{"reaction": "CS(=O)(=O)C(Br)CC[SiH3] + C = CCC(Br)S(C)(=O)=O + C[SiH3]", "reaction_enthalpy_kcal_per_mol": -0.2}
{"reaction": "CS(=O)(=O)C(Br)CC[SiH3] + C = CCC[SiH3] + CS(=O)(=O)CBr", "reaction_enthalpy_kcal_per_mol": 6.7}
{"reaction": "CS(=O)(=O)C(Br)CC[SiH3] + ClCl = CS(=O)(=O)C(Br)CC([SiH3])Cl + Cl", "reaction_enthalpy_kcal_per_mol": -27.4}
{"reaction": "CS(=O)(=O)C(Br)CC[SiH3] = CS(=O)(=O)C=CC[SiH3] + Br", "reaction_enthalpy_kcal_per_mol": 13.5}
{"reaction": "CS(=O)(=O)C(Br)CC[SiH3] + N = CS(=O)(=O)C(N)CC[SiH3] + Br", "reaction_enthalpy_kcal_per_mol": -0.5}
{"reaction": "CS(=O)(=O)C(Br)CC[SiH3] + ClCl = CS(=O)(=O)C(Cl)(Br)CC[SiH3] + Cl", "reaction_enthalpy_kcal_per_mol": -24.8}
{"reaction": "CS(=O)(=O)C(Br)CC[SiH3] + Cl = CS(=O)(=O)C(Cl)CC[SiH3] + Br", "reaction_enthalpy_kcal_per_mol": 2.0}
{"reaction": "C=CC1CCCCC1SC + C = C=C + CSC1CCCCC1C", "reaction_enthalpy_kcal_per_mol": 4.9}
{"reaction": "C=CC1CCCCC1SC + Br = CSC1CCCCC1C(C)Br", "reaction_enthalpy_kcal_per_mol": -19.7}
{"reaction": "C=CC1CCCCC1SC + BrBr = CSC1CCCCC1C(Br)CBr", "reaction_enthalpy_kcal_per_mol": -30.4}
{"reaction": "C=CC1CCCCC1SC + Cl = CSC1CCCCC1C(C)Cl", "reaction_enthalpy_kcal_per_mol": -17.6}
{"reaction": "C=CC1CCCCC1SC + ClCl = C=CC1CC(Cl)CCC1SC + Cl", "reaction_enthalpy_kcal_per_mol": -31.9}
{"reaction": "C=CC1CCCCC1SC + Br = CSC1CCCCC1CCBr", "reaction_enthalpy_kcal_per_mol": -17.8}
{"reaction": "C=CC1CCCCC1SC + C=CC=C = CSC1CCCCC1C1CC=CCC1", "reaction_enthalpy_kcal_per_mol": -38.3}
{"reaction": "C=CC1CCCCC1SC + O = CSC1CCCCC1C(C)O", "reaction_enthalpy_kcal_per_mol": -12.3}